Bond dissociation enthalpies of O=Cc1cc2ccccc2o1, computed (isolated molecules, 298.15 K, machine-learned potential, ±0.5 kcal/mol):

| bond | radicals formed | bond dissociation enthalpy (kcal/mol) |
| --- | --- | --- |
| C-C | formyl radical ([CH]=O) + [c]1cc2ccccc2o1 | 105.2 |
| C-H | O=[C]c1cc2ccccc2o1 + hydrogen atom ([H]) | 91.4 |
| C-H | O=Cc1[c]c2ccccc2o1 + hydrogen atom ([H]) | 120.8 |
| C-H | O=Cc1cc2[c]cccc2o1 + hydrogen atom ([H]) | 113.8 |
| C-H | O=Cc1cc2c[c]ccc2o1 + hydrogen atom ([H]) | 113.4 |
| C-H | O=Cc1cc2cc[c]cc2o1 + hydrogen atom ([H]) | 113.2 |
| C-H | O=Cc1cc2ccc[c]c2o1 + hydrogen atom ([H]) | 115.3 |